Distorted molecules: calculated positions (Å) and forces (eV/Å, ±0.009); atoms in the order of the SMILES, hydrogens last

# COc1ccc(C)o1

Energy above the relaxed shape: 3.540 eV

C1: at (-0.429, -1.865, -2.362); force (-0.116, -2.000, 3.056)
O2: at (-0.605, -1.780, -0.852); force (-1.650, -3.722, -3.347)
C3: at (-0.334, -0.633, -0.419); force (4.316, 6.038, 2.378)
C4: at (0.477, 0.491, -0.997); force (-3.353, -3.248, 5.763)
C5: at (0.704, 1.305, 0.139); force (0.052, 3.493, 4.237)
C6: at (0.112, 0.783, 1.402); force (1.341, -0.989, -5.193)
C7: at (-0.052, 1.130, 2.867); force (-6.946, 6.525, -7.528)
O8: at (-0.348, -0.515, 1.045); force (-0.642, 0.910, -2.894)
H9: at (-0.696, -2.834, -2.759); force (-0.670, -0.188, 0.670)
H10: at (-0.896, -1.105, -2.857); force (-1.496, 2.061, -0.905)
H11: at (0.586, -1.811, -2.480); force (2.633, 0.480, -0.432)
H12: at (0.755, 0.683, -1.946); force (0.586, 0.353, -2.820)
H13: at (1.228, 2.448, 0.160); force (-1.574, -3.470, -0.260)
H14: at (0.315, 2.121, 2.838); force (0.510, 1.061, 0.954)
H15: at (-1.161, 1.153, 3.047); force (1.268, -0.295, 0.417)
H16: at (0.473, 0.507, 3.256); force (5.741, -7.010, 5.905)

Bond to hydrogen, length, relaxed length, force on H away from its neighbour:
C1–H9 1.081 1.083 0.088
C1–H10 1.020 1.091 2.659
C1–H11 1.023 1.091 2.687
C4–H12 1.007 1.074 2.886
C5–H13 1.258 1.076 -3.814
C7–H14 1.057 1.087 1.145
C7–H15 1.124 1.090 -1.191
C7–H16 0.903 1.091 10.720

# CO/C(CCCO)=N/CS

Energy above the relaxed shape: 5.524 eV

C1: at (2.436, 1.749, 0.105); force (2.586, 2.279, -3.601)
O2: at (1.440, 1.162, -0.746); force (3.493, 6.707, -2.216)
C3: at (0.951, 0.127, -0.428); force (-5.436, -11.737, 4.401)
C4: at (-0.278, -0.405, -1.481); force (3.668, 6.592, 0.460)
C5: at (-1.454, 0.708, -1.342); force (0.296, -11.265, -1.766)
C6: at (-1.937, 0.767, -0.062); force (-7.745, -2.445, 2.805)
O7: at (-2.509, -0.676, 0.284); force (2.078, 1.967, 1.338)
N8: at (1.277, -0.593, 0.717); force (2.631, 9.545, -6.405)
C9: at (0.655, -1.656, 1.057); force (0.071, -9.196, -0.166)
S10: at (-0.074, -1.328, 2.566); force (-2.736, -2.051, 2.905)
H11: at (2.751, 2.785, -0.592); force (-0.863, -2.943, 2.470)
H12: at (3.358, 1.087, 0.167); force (-1.440, 0.781, 0.142)
H13: at (1.979, 1.983, 1.023); force (-0.151, 0.301, 1.139)
H14: at (0.275, -0.329, -2.448); force (-0.856, 0.001, 0.444)
H15: at (-0.581, -1.336, -1.318); force (-1.224, -3.572, 0.945)
H16: at (-2.094, 0.368, -2.148); force (-1.041, 0.087, 0.512)
H17: at (-1.107, 1.481, -1.636); force (4.508, 9.988, -3.569)
H18: at (-2.892, 1.412, -0.010); force (1.433, -0.727, -0.022)
H19: at (-1.395, 0.983, 0.769); force (2.336, 0.944, 1.789)
H20: at (-1.987, -0.863, 1.135); force (-1.195, 0.063, -1.581)
H21: at (1.542, -2.451, 1.311); force (-1.984, 1.084, -0.573)
H22: at (-0.042, -2.250, 0.355); force (0.742, 1.193, 0.700)
H23: at (-0.614, -2.700, 2.760); force (0.829, 2.407, -0.152)

Bond to hydrogen, length, relaxed length, force on H away from its neighbour:
C1–H11 1.288 1.084 -3.916
C1–H12 1.137 1.086 -1.615
C1–H13 1.052 1.088 1.127
C4–H14 1.117 1.089 -0.808
C4–H15 0.993 1.085 3.879
C5–H16 1.084 1.091 0.207
C5–H17 0.897 1.092 11.523
C6–H18 1.154 1.092 -1.594
C6–H19 1.015 1.094 2.912
O7–H20 1.016 0.964 -1.950
C9–H21 1.218 1.087 -2.272
C9–H22 1.154 1.089 -1.488
S10–H23 1.487 1.340 -2.541

# C[S@@](=O)[C@@H]1C[C@H]1c1ccc(F)cc1

Energy above the relaxed shape: 6.484 eV

C1: at (3.194, 1.178, 2.243); force (5.922, -1.144, -10.974)
S2: at (2.664, -0.357, 1.502); force (0.718, 1.667, -3.216)
O3: at (2.234, -1.155, 2.608); force (-1.243, -1.770, 2.228)
C4: at (1.097, 0.337, 0.658); force (8.277, -2.026, -1.956)
C5: at (0.147, 0.545, 1.510); force (-10.159, 6.584, 8.810)
C6: at (-0.056, -0.518, 0.586); force (1.800, 3.795, 1.573)
C7: at (-0.842, -0.552, -0.477); force (-4.522, 0.129, -7.438)
C8: at (-0.413, -1.161, -1.656); force (2.609, -0.361, -0.198)
C9: at (-1.111, -1.035, -2.809); force (-2.032, -3.610, -5.910)
C10: at (-2.457, -0.679, -2.859); force (0.132, 3.440, 5.398)
F11: at (-3.281, -0.697, -3.816); force (-1.253, -1.091, -4.159)
C12: at (-3.011, 0.013, -1.736); force (4.736, -1.942, 0.979)
C13: at (-2.090, 0.029, -0.638); force (-3.611, 1.472, 3.826)
H14: at (2.544, 1.556, 2.727); force (-8.308, 4.505, 6.876)
H15: at (3.374, 2.051, 1.309); force (-0.412, -2.613, 2.300)
H16: at (4.113, 1.056, 2.644); force (2.618, -0.514, 1.616)
H17: at (1.245, 0.992, -0.098); force (0.932, 1.787, -2.298)
H18: at (-0.617, 1.509, 1.446); force (2.105, -2.151, -0.472)
H19: at (0.102, 0.412, 2.650); force (0.868, -0.612, -1.825)
H20: at (0.059, -1.325, 1.029); force (1.255, -7.712, 3.908)
H21: at (0.589, -1.656, -1.774); force (-0.983, 0.578, 0.560)
H22: at (-0.906, -1.669, -3.910); force (0.277, 1.880, 3.382)
H23: at (-3.969, 0.422, -1.616); force (-1.073, 0.299, -0.260)
H24: at (-2.580, 0.425, 0.419); force (1.344, -0.588, -2.748)

Bond to hydrogen, length, relaxed length, force on H away from its neighbour:
C1–H14 0.894 1.089 11.665
C1–H15 1.291 1.090 -3.488
C1–H16 1.010 1.087 3.086
C4–H17 1.011 1.082 3.012
C5–H18 1.232 1.080 -2.965
C5–H19 1.149 1.080 -1.774
C6–H20 0.928 1.085 8.730
C8–H21 1.124 1.082 -1.190
C9–H22 1.287 1.079 -3.775
C12–H23 1.049 1.079 1.067
C13–H24 1.231 1.083 -3.085

# N#Cc1ccc(C(=O)CCC=O)cc1

Energy above the relaxed shape: 0.295 eV

N1: at (2.511, 4.502, -2.794); force (0.007, -0.010, 0.001)
C2: at (1.993, 3.667, -2.181); force (-0.053, 0.012, 0.031)
C3: at (1.351, 2.632, -1.422); force (-0.179, -0.192, 0.183)
C4: at (1.893, 1.347, -1.408); force (0.018, 0.021, -0.015)
C5: at (1.268, 0.349, -0.674); force (-0.129, 0.257, 0.017)
C6: at (0.109, 0.627, 0.050); force (-1.182, 1.011, 0.523)
C7: at (-0.589, -0.415, 0.867); force (0.101, -0.140, -0.026)
O8: at (-1.541, -0.114, 1.557); force (-0.005, -0.006, 0.001)
C9: at (-0.066, -1.835, 0.831); force (-0.012, -0.033, 0.002)
C10: at (-1.002, -2.787, 1.545); force (0.003, 0.003, -0.011)
C11: at (-2.284, -2.994, 0.785); force (-0.013, -0.012, 0.017)
O12: at (-2.474, -2.581, -0.333); force (0.000, 0.005, -0.011)
C13: at (-0.497, 1.932, 0.077); force (5.904, -1.156, -3.760)
C14: at (0.187, 2.918, -0.702); force (-1.311, -0.582, 1.086)
H15: at (2.794, 1.141, -1.967); force (-0.006, -0.007, 0.000)
H16: at (1.694, -0.644, -0.670); force (-0.049, 0.017, 0.027)
H17: at (0.924, -1.845, 1.292); force (0.004, 0.002, 0.008)
H18: at (0.061, -2.138, -0.209); force (-0.003, 0.005, 0.011)
H19: at (-0.541, -3.770, 1.675); force (0.003, -0.006, 0.005)
H20: at (-1.256, -2.424, 2.541); force (-0.002, -0.005, 0.001)
H21: at (-3.062, -3.576, 1.307); force (0.001, 0.003, 0.000)
H22: at (-1.324, 2.109, 0.598); force (-3.192, 0.716, 2.004)
H23: at (-0.224, 3.917, -0.724); force (0.093, 0.097, -0.094)

Bond to hydrogen, length, relaxed length, force on H away from its neighbour:
C4–H15 1.080 1.080 -0.004
C5–H16 1.081 1.081 -0.035
C9–H17 1.092 1.092 0.007
C9–H18 1.091 1.091 -0.012
C10–H19 1.093 1.093 0.007
C10–H20 1.090 1.090 0.000
C11–H21 1.103 1.103 -0.002
C13–H22 0.993 1.080 3.836
C14–H23 1.080 1.080 0.056

# CP(C)CCCCCl

Energy above the relaxed shape: 9.076 eV

C1: at (1.789, -1.449, 0.817); force (9.890, 7.711, -1.474)
P2: at (1.192, 0.276, 0.476); force (2.709, -0.802, 0.225)
C3: at (2.676, 0.650, -0.615); force (-2.202, 15.249, 31.070)
C4: at (0.014, -0.222, -0.710); force (0.405, 2.164, -6.959)
C5: at (-1.314, -0.830, -0.342); force (2.668, 0.782, 4.230)
C6: at (-1.978, -0.020, 0.863); force (-3.896, -0.492, -6.669)
C7: at (-2.286, 1.454, 0.397); force (-1.035, -1.043, 4.565)
Cl8: at (-3.321, 1.551, -0.950); force (-0.598, -0.019, -1.884)
H9: at (1.165, -1.823, 1.332); force (-8.052, -5.889, 6.619)
H10: at (2.144, -1.916, -0.007); force (0.489, -1.628, -2.638)
H11: at (2.812, -1.293, 1.508); force (-2.643, -0.458, -1.499)
H12: at (3.536, 1.030, 0.177); force (-1.619, -1.818, -2.730)
H13: at (2.695, 0.450, -1.355); force (2.036, -9.403, -28.657)
H14: at (2.325, 1.936, -0.898); force (0.857, -3.068, 0.748)
H15: at (-0.191, 0.883, -1.465); force (0.198, -2.707, 2.385)
H16: at (0.523, -0.792, -1.709); force (-1.142, 0.869, 2.847)
H17: at (-1.124, -1.856, -0.016); force (-0.379, -0.024, -0.253)
H18: at (-1.778, -0.746, -1.233); force (-2.651, -0.286, -2.319)
H19: at (-1.485, -0.016, 1.735); force (1.787, -0.233, 3.067)
H20: at (-3.016, -0.490, 0.872); force (1.242, 0.438, 0.888)
H21: at (-1.336, 1.984, 0.277); force (-0.673, 0.432, 0.138)
H22: at (-3.061, 1.769, 1.276); force (2.610, 0.225, -1.700)

Bond to hydrogen, length, relaxed length, force on H away from its neighbour:
C1–H9 0.891 1.089 11.932
C1–H10 1.011 1.092 3.072
C1–H11 1.244 1.088 -3.063
C3–H12 1.229 1.090 -3.453
C3–H13 0.767 1.091 30.159
C3–H14 1.363 1.089 -3.271
C4–H15 1.354 1.094 -3.569
C4–H16 1.258 1.093 -3.117
C5–H17 1.093 1.091 -0.119
C5–H18 1.008 1.091 3.246
C6–H19 1.002 1.093 3.548
C6–H20 1.139 1.090 -1.305
C7–H21 1.094 1.086 -0.390
C7–H22 1.213 1.086 -2.840

# C=C[C@@H](S/C=C\S(C)(=O)=O)C(C)(C)C

Energy above the relaxed shape: 1.796 eV

C1: at (-3.145, -0.679, 0.060); force (0.804, -0.774, 0.103)
C2: at (-1.906, -0.990, -0.437); force (-3.431, -0.960, 1.647)
C3: at (-0.854, -0.047, -0.572); force (1.587, 1.799, -1.580)
S4: at (0.601, -0.412, 0.473); force (-0.516, -0.348, 1.307)
C5: at (-0.222, -0.288, 2.070); force (1.945, 0.420, -0.752)
C6: at (0.361, -0.187, 3.274); force (1.683, -0.385, -1.681)
S7: at (2.168, -0.322, 3.514); force (-1.857, -0.025, -8.124)
C8: at (2.757, 1.345, 3.074); force (-0.367, -2.404, 3.805)
O9: at (2.699, -1.268, 2.496); force (-0.765, 1.956, 2.141)
O10: at (2.258, -0.523, 4.851); force (1.400, -1.147, 6.420)
C11: at (-0.373, 0.041, -2.091); force (3.401, 0.081, 1.779)
C12: at (0.710, 1.215, -2.157); force (2.745, -5.638, -1.508)
C13: at (-1.475, 0.401, -2.948); force (-1.067, 0.741, 0.450)
C14: at (0.270, -1.288, -2.542); force (2.052, 2.150, 0.291)
H15: at (-3.915, -1.459, 0.302); force (0.869, 0.899, -0.568)
H16: at (-3.356, 0.353, 0.355); force (-0.058, -0.350, -0.138)
H17: at (-1.701, -2.018, -0.652); force (0.167, -0.449, -0.172)
H18: at (-1.180, 0.959, -0.286); force (-0.112, -0.088, -0.091)
H19: at (-1.252, -0.133, 1.966); force (-1.453, -0.090, -0.007)
H20: at (-0.193, -0.072, 4.162); force (-0.466, 0.128, 0.900)
H21: at (2.284, 2.017, 3.759); force (-0.051, 0.508, 0.166)
H22: at (3.794, 1.249, 3.169); force (1.629, 0.247, 0.340)
H23: at (2.508, 1.416, 2.122); force (-1.250, 0.865, -4.337)
H24: at (1.642, 0.917, -1.571); force (-1.264, 0.417, -0.478)
H25: at (0.352, 2.062, -1.797); force (-1.633, 3.888, 1.437)
H26: at (1.114, 1.306, -3.189); force (-0.665, 0.176, 0.484)
H27: at (-1.837, 1.330, -2.594); force (-0.870, 1.077, 0.168)
H28: at (-1.206, 0.530, -3.937); force (0.941, 0.315, -2.050)
H29: at (-2.254, -0.294, -2.962); force (-1.327, -1.138, 0.258)
H30: at (0.667, -1.133, -3.557); force (-0.358, -0.237, 0.153)
H31: at (1.170, -1.501, -1.919); force (-0.807, -0.191, -0.320)
H32: at (-0.435, -2.056, -2.514); force (-0.907, -1.443, -0.043)

Bond to hydrogen, length, relaxed length, force on H away from its neighbour:
C1–H15 1.122 1.080 -1.343
C1–H16 1.094 1.082 -0.356
C2–H17 1.070 1.084 0.498
C3–H18 1.095 1.092 -0.071
C5–H19 1.047 1.085 1.417
C6–H20 1.053 1.080 1.018
C8–H21 1.070 1.085 0.448
C8–H22 1.046 1.089 1.624
C8–H23 0.987 1.088 4.563
C12–H24 1.141 1.089 -1.387
C12–H25 0.988 1.092 4.451
C12–H26 1.112 1.089 -0.676
C13–H27 1.058 1.092 1.300
C13–H28 1.033 1.091 2.247
C13–H29 1.044 1.088 1.744
C14–H30 1.101 1.091 -0.304
C14–H31 1.115 1.089 -0.794
C14–H32 1.043 1.090 1.675

# Nc1ccc(-c2ccc(Cl)s2)cc1

Energy above the relaxed shape: 3.505 eV

N1: at (-3.037, 2.160, 1.709); force (-1.789, 0.030, 4.350)
C2: at (-1.981, 1.439, 1.187); force (3.104, -0.024, -0.699)
C3: at (-0.582, 1.818, 1.473); force (-5.688, -1.827, -1.124)
C4: at (0.363, 1.116, 0.919); force (0.438, -3.532, -3.604)
C5: at (0.137, 0.038, -0.012); force (-0.047, 0.080, -1.381)
C6: at (1.268, -0.593, -0.751); force (-1.055, -3.852, 1.000)
C7: at (1.214, -2.069, -1.090); force (3.702, 6.471, -0.451)
C8: at (2.476, -2.332, -1.750); force (-3.265, -6.920, -0.638)
C9: at (3.289, -1.333, -1.858); force (4.491, 1.986, -0.337)
Cl10: at (4.988, -1.368, -2.420); force (-1.259, -0.166, 0.209)
S11: at (2.862, 0.079, -1.032); force (-1.818, 0.171, -0.006)
C12: at (-1.179, -0.323, -0.430); force (1.842, 4.399, 4.475)
C13: at (-2.168, 0.443, 0.214); force (-4.028, -1.416, 0.798)
H14: at (-3.909, 1.463, 1.840); force (2.508, 2.398, -0.046)
H15: at (-2.732, 2.685, 2.763); force (-1.411, -2.336, -4.076)
H16: at (-0.376, 2.605, 2.040); force (0.668, 3.176, 2.426)
H17: at (1.336, 1.413, 0.905); force (2.732, 0.847, 0.752)
H18: at (0.366, -2.650, -1.015); force (-1.410, -1.195, 0.236)
H19: at (2.659, -3.475, -2.131); force (-0.061, 3.211, 0.776)
H20: at (-1.409, -1.070, -1.053); force (-0.648, -2.492, -2.352)
H21: at (-3.343, 0.082, 0.150); force (2.996, 0.993, -0.308)

Bond to hydrogen, length, relaxed length, force on H away from its neighbour:
N1–H14 1.124 1.006 -3.438
N1–H15 1.216 1.006 -4.894
C3–H16 0.992 1.083 4.047
C4–H17 1.017 1.082 2.850
C7–H18 1.031 1.080 1.851
C8–H19 1.219 1.078 -3.263
C12–H20 1.000 1.081 3.478
C13–H21 1.231 1.083 -3.135